One bond to hydrogen stretched or pressed, calculated positions (bohr) and forces (hartree/bohr, ±0.00018). Atoms in the order of the SMILES, hydrogens last

molecule,bond,relaxed length (bohr),length (bohr),"force on H, away from its neighbour (hartree/bohr)",energy above the relaxed shape (hartree)
CS[C@H](O)CC(=O)C[SiH3],C1–H10,2.054,2.461,-0.0781,0.0195
C=C[C@H](S/C=C\COC)c1ccc(F)cc1,C12–H29,2.040,2.448,-0.0826,0.0205

# CS[C@H](O)CC(=O)C[SiH3]

21
positions, forces
C -1.492 1.239 6.687 -0.0468 0.0432 0.0232
S -1.992 0.849 3.346 -0.0028 0.0024 0.0012
C 0.773 -1.102 2.656 0.0007 0.0001 0.0010
O 3.044 -0.002 3.428 0.0001 0.0000 0.0000
C 0.730 -1.687 -0.173 -0.0008 0.0002 -0.0001
C 1.022 0.713 -1.720 0.0006 0.0001 0.0005
O 2.840 2.083 -1.377 -0.0003 -0.0001 -0.0001
C -0.928 1.287 -3.676 -0.0006 0.0001 -0.0003
Si -0.476 -0.688 -6.610 0.0000 -0.0002 -0.0001
H -3.220 2.765 7.547 0.0538 -0.0494 -0.0278
H 0.345 2.088 7.020 -0.0013 0.0018 0.0008
H -1.623 -0.570 7.655 -0.0033 0.0021 0.0016
H 0.574 -2.846 3.729 0.0000 -0.0003 0.0000
H 3.521 1.203 2.135 0.0000 -0.0001 0.0001
H -1.002 -2.687 -0.659 0.0000 0.0000 -0.0001
H 2.338 -2.907 -0.592 0.0002 -0.0001 0.0001
H -2.812 0.884 -2.936 0.0003 0.0000 0.0000
H -0.796 3.275 -4.194 -0.0001 0.0000 0.0000
H 2.016 -0.151 -7.726 0.0001 0.0001 0.0000
H -2.490 -0.073 -8.432 0.0000 0.0000 0.0001
H -0.621 -3.393 -5.943 0.0000 0.0001 -0.0001

# C=C[C@H](S/C=C\COC)c1ccc(F)cc1

31
positions, forces
C 5.890 -2.313 0.320 -0.0002 0.0002 0.0000
C 4.052 -1.300 1.713 -0.0002 -0.0003 -0.0007
C 1.338 -1.263 0.921 0.0002 0.0000 0.0007
S 0.265 1.981 0.315 0.0001 0.0001 -0.0003
C 2.257 2.781 -2.207 0.0004 -0.0004 0.0005
C 1.677 4.476 -3.989 0.0001 0.0002 -0.0005
C -0.764 5.889 -4.195 -0.0003 -0.0003 0.0003
O -1.747 5.831 -6.680 0.0000 -0.0003 -0.0004
C -2.670 3.412 -7.328 -0.0002 0.0005 -0.0004
C -0.395 -2.354 2.904 -0.0003 -0.0006 -0.0005
C -0.629 -1.219 5.273 -0.0002 0.0022 0.0042
C -2.205 -2.246 7.105 -0.0060 0.0329 0.0660
C -3.537 -4.420 6.531 -0.0017 0.0004 0.0055
F -5.058 -5.424 8.296 -0.0001 -0.0003 -0.0007
C -3.353 -5.596 4.206 0.0006 0.0011 -0.0001
C -1.771 -4.538 2.394 0.0000 0.0000 -0.0002
H 5.490 -3.187 -1.486 0.0000 0.0000 0.0002
H 7.830 -2.304 0.955 0.0000 0.0000 0.0000
H 4.477 -0.426 3.514 0.0002 0.0003 0.0004
H 1.112 -2.322 -0.830 0.0000 -0.0001 -0.0001
H 4.095 1.876 -2.181 -0.0004 0.0002 0.0000
H 3.083 4.899 -5.418 -0.0003 0.0000 0.0003
H -2.151 5.130 -2.856 0.0001 0.0000 0.0000
H -0.476 7.881 -3.757 0.0001 0.0002 0.0000
H -3.403 3.539 -9.242 0.0001 0.0000 0.0004
H -4.189 2.838 -6.048 -0.0001 0.0000 0.0001
H -1.180 1.984 -7.262 0.0003 -0.0002 0.0000
H 0.408 0.491 5.690 0.0001 0.0000 -0.0003
H -2.452 -1.213 9.311 0.0078 -0.0355 -0.0742
H -4.430 -7.288 3.836 0.0000 0.0000 0.0002
H -1.607 -5.428 0.562 0.0000 -0.0002 -0.0002